**Electron affinities of radicals (calculated, gas phase, 298.15 K, ±2 kJ/mol)**

radical	anion	electron affinity (kJ/mol)
C=C[C](N)C(=O)OCCO	C=C[C-](N)C(=O)OCCO	143
C=CC([NH])C(=O)OCCO	C=CC([NH-])C(=O)OCCO	203
C=CC(N)C(=O)OCC[O]	C=CC(N)C(=O)OCC[O-]	217
C=C[C](N)C(=O)OCCl	C=C[C-](N)C(=O)OCCl	162
C=CC([NH])C(=O)OCCl	C=CC([NH-])C(=O)OCCl	159
C=C[C](N)C(=O)OCN(C)C	C=C[C-](N)C(=O)OCN(C)C	126
C=CC([NH])C(=O)OCN(C)C	C=CC([NH-])C(=O)OCN(C)C	149